# Calculated bond dissociation enthalpies of N#CCC(=O)CC#N (isolated molecules, 298.15 K, machine-learned potential, ±1.9 kJ/mol)

bond,radicals formed,bond dissociation enthalpy (kJ/mol)
C-C,[CH2]C#N + N#CC[C]=O,315.0
C-H,N#C[CH]C(=O)CC#N + [H] (hydrogen atom),377.7
C-C,[C]#N + [CH2]C(=O)CC#N,459.7